Conformers, calculated (isolated molecules, atoms numbered as in the SMILES, hydrogens last, ±0.004 eV)

CC(=O)NCCc1cccc(Cl)c1

conformer,shape,relative energy (eV)
1,C1-C2-N4-C5 -173°; C2-N4-C5-C6 74°; N4-C5-C6-C7 58°; C5-C6-C7-C8 82°,0.000
2,C1-C2-N4-C5 171°; C2-N4-C5-C6 -69°; N4-C5-C6-C7 -55°; C5-C6-C7-C8 -86°,0.001
3,C1-C2-N4-C5 -173°; C2-N4-C5-C6 73°; N4-C5-C6-C7 58°; C5-C6-C7-C8 -98°,0.004
4,C1-C2-N4-C5 175°; C2-N4-C5-C6 -76°; N4-C5-C6-C7 -59°; C5-C6-C7-C8 96°,0.004
5,C1-C2-N4-C5 -178°; C2-N4-C5-C6 78°; N4-C5-C6-C7 -174°; C5-C6-C7-C8 81°,0.031

CC(=O)Nc1cccc(CCC(=O)O)c1

conformer,shape,relative energy (eV)
1,C1-C2-N4-C5 173°; C2-N4-C5-C6 -144°; C8-C9-C10-C11 88°; C9-C10-C11-C12 49°; C10-C11-C12-O13 -117°; hydrogen bond O14-H···O3 2.20 Å,0.000
2,C1-C2-N4-C5 177°; C2-N4-C5-C6 -180°; C8-C9-C10-C11 -97°; C9-C10-C11-C12 72°; C10-C11-C12-O13 24°,0.006
3,C1-C2-N4-C5 -178°; C2-N4-C5-C6 -177°; C8-C9-C10-C11 90°; C9-C10-C11-C12 180°; C10-C11-C12-O13 -2°,0.028
4,C1-C2-N4-C5 -177°; C2-N4-C5-C6 -1°; C8-C9-C10-C11 94°; C9-C10-C11-C12 -71°; C10-C11-C12-O13 -28°,0.034
5,C1-C2-N4-C5 177°; C2-N4-C5-C6 1°; C8-C9-C10-C11 -85°; C9-C10-C11-C12 -180°; C10-C11-C12-O13 1°,0.037